Reaction enthalpies from bond strengths, calculated (isolated molecules, 298.15 K, bond dissociation enthalpies in kJ/mol, ±2 kJ/mol)

C#CCC(C)CC(C)(C)C + hydrogen chloride (Cl) -> chloromethane (CCl) + C#CCC(C)CC(C)C: ΔH 33.4 kJ/mol
  broken: C-C in C#CCC(C)CC(C)(C)C 354.0, Cl-H in hydrogen chloride (Cl) 431.1
  formed: C-Cl in chloromethane (CCl) 349.7, C-H in C#CCC(C)CC(C)C 402.0

CC(=O)OCNC(=O)C(N)C1CC1 + hydrogen bromide (Br) -> NC(C(=O)NCBr)C1CC1 + acetic acid (CC(=O)O): ΔH -6.0 kJ/mol
  broken: C-O in CC(=O)OCNC(=O)C(N)C1CC1 356.2, Br-H in hydrogen bromide (Br) 364.7
  formed: C-Br in NC(C(=O)NCBr)C1CC1 269.6, O-H in acetic acid (CC(=O)O) 457.3

OCc1ccc2ccc(C(F)(F)F)nc2c1 + water (O) -> OCO + FC(F)(F)c1ccc2ccccc2n1: ΔH 29.6 kJ/mol
  broken: C-C in OCc1ccc2ccc(C(F)(F)F)nc2c1 418.3, O-H in water (O) 496.4
  formed: C-O in OCO 412.8, C-H in FC(F)(F)c1ccc2ccccc2n1 472.3

COc1nc(C(C)=O)c[nH]1 + hydrogen ([H][H]) -> CC(=O)c1c[nH]cn1 + methanol (CO): ΔH -30.4 kJ/mol
  broken: C-O in COc1nc(C(C)=O)c[nH]1 461.8, H-H in hydrogen ([H][H]) 435.4
  formed: C-H in CC(=O)c1c[nH]cn1 489.5, O-H in methanol (CO) 438.1

C=Cc1cccc(CCCO)c1 + bromine (BrBr) -> C=Cc1cccc(CCBr)c1 + OCBr: ΔH -28.6 kJ/mol
  broken: C-C in C=Cc1cccc(CCCO)c1 367.0, Br-Br in bromine (BrBr) 192.5
  formed: C-Br in C=Cc1cccc(CCBr)c1 300.6, C-Br in OCBr 287.5